Calculated deprotonation enthalpies (isolated molecules, 298.15 K, machine-learned potential, ±2 kJ/mol)

**C=CCCC(=O)NCOc1ccccc1**

ion formed: atom; deprotonation enthalpy (kJ/mol)
C=CCCC(=O)[N-]COc1ccccc1: N; 1457.7
C=CC[CH-]C(=O)NCOc1ccccc1: C; 1522.5

**C=CCCNC(=O)CS(C)=O**

C=CCC[N-]C(=O)CS(C)=O: N; 1462.0
C=CCCNC(=O)[CH-]S(C)=O: C; 1478.5
C=CCCNC(=O)CS([CH2-])=O: C; 1523.3

**C=CCNC(=O)CBr**

C=CC[N-]C(=O)CBr: N; 1467.7
C=CCNC(=O)[CH-]Br: C; 1525.3

**C=CCNC(=O)CC#N**

C=CCNC(=O)[CH-]C#N: C; 1435.4
C=CC[N-]C(=O)CC#N: N; 1447.9

**C=CCNC(=O)CC(=O)O**

C=CCNC(=O)CC(=O)[O-]: O; 1379.2
C=CC[N-]C(=O)CC(=O)O: N; 1404.6
C=CCNC(=O)[CH-]C(=O)O: C; 1422.4

**C=CCNC(=O)CC(C)=O**

C=CCNC(=O)[CH-]C(C)=O: C; 1420.6
C=CCNC(=O)CC([CH2-])=O: C; 1466.2
C=CC[N-]C(=O)CC(C)=O: N; 1467.4

**C=CCNC(=O)CC=C**

C=CC[N-]C(=O)CC=C: N; 1487.3
C=C[CH-]C(=O)NCC=C: C; 1501.1

**C=CCNC(=O)CC=O**

C=CCNC(=O)[CH-]C=O: C; 1407.8
C=CC[N-]C(=O)CC=O: N; 1460.5